# Bond strengths of COc1c(F)nc([N+](=O)[O-])nc1CF, computed (isolated molecules, 298.15 K, some bonds left out, machine-learned potential, ±0.6 kcal/mol)

| bond | radicals formed | bond dissociation enthalpy (kcal/mol) |
| --- | --- | --- |
| C-O | [CH3] (methyl radical) + [O]c1c(F)nc([N+](=O)[O-])nc1CF | 67.9 |
| C-H | COc1c(F)nc([N+](=O)[O-])nc1[CH]F + [H] (hydrogen atom) | 88.1 |
| C-F | [CH2]c1nc([N+](=O)[O-])nc(F)c1OC + [F] (fluorine atom) | 97.0 |
| C-C | COc1[c]nc([N+](=O)[O-])nc1F + [CH2]F | 97.7 |
| C-H | [CH2]Oc1c(F)nc([N+](=O)[O-])nc1CF + [H] (hydrogen atom) | 99.5 |
| C-O | C[O] (methoxy radical) + O=[N+]([O-])c1nc(F)[c]c(CF)n1 | 100.8 |
| C-F | COc1[c]nc([N+](=O)[O-])nc1CF + [F] (fluorine atom) | 121.0 |